Reaction enthalpies from bond strengths (computed, gas phase, 298.15 K, bond dissociation enthalpies in kJ/mol, ±3 kJ/mol)

CCNC(=O)c1cccc(C(C)(C)C)c1 + hydrogen ([H][H]) -> CC(C)(C)c1cccc(C=O)c1 + ethylamine (CCN); broken C-N in CCNC(=O)c1cccc(C(C)(C)C)c1 402.1, H-H in hydrogen ([H][H]) 435.4; formed C-H in CC(C)(C)c1cccc(C=O)c1 380.8, N-H in ethylamine (CCN) 416.2; ΔH 837.5 - 797.0 = 40.5 kJ/mol